**Reaction enthalpies from bond strengths, calculated (isolated molecules, 298.15 K, bond dissociation enthalpies in kcal/mol, machine-learned potential, ±0.4 kcal/mol)**

Nc1cnns1 + ammonia (N) -> Nc1nnsc1N + hydrogen ([H][H])
Broken: C-H in Nc1cnns1 116.6, N-H in ammonia (N) 107.2
Formed: C-N in Nc1nnsc1N 108.3, H-H in hydrogen ([H][H]) 104.1
ΔH = 223.8 - 212.4 = 11.4 kcal/mol

Nc1cnon1 + water (O) -> ONc1cnon1 + hydrogen ([H][H])
Broken: N-H in Nc1cnon1 94.7, O-H in water (O) 118.6
Formed: N-O in ONc1cnon1 52.0, H-H in hydrogen ([H][H]) 104.1
ΔH = 213.3 - 156.1 = 57.2 kcal/mol